Computed vibrations of Nc1ccc(CNC(=O)Cc2ccncc2)cc1, C14H15N3O (gas phase, harmonic)

Vibrational wavenumbers, cm⁻¹: 4, 25, 33, 48, 70, 91, 134, 190, 235, 247, 291, 312, 327, 366, 384, 400, 417, 430, 481, 492, 523, 558, 589, 611, 651, 655, 682, 715, 741, 758, 781, 807, 831, 846, 855, 860, 869, 890, 948, 956, 975, 982, 1004, 1008, 1020, 1034, 1079, 1093, 1098, 1109, 1144, 1178, 1200, 1226, 1239, 1243, 1251, 1261, 1298, 1308, 1317, 1346, 1360, 1372, 1381, 1445, 1473, 1474, 1482, 1531, 1544, 1559, 1608, 1632, 1647, 1656, 1674, 1752, 3060, 3077, 3120, 3141, 3159, 3169, 3170, 3171, 3181, 3188, 3190, 3196, 3568, 3601, 3672
Zero-point energy: 7.363 eV
Entropy at 298.15 K (vibrations below 60 cm^-1 counted as 60): 531.5 J/(mol K)
Rotational constants (GHz): 0.542, 0.374, 0.263